**Reaction thermochemistry, computed (gas phase, 298.15 K, ±0.7 kcal/mol)**

| reaction | type | reaction enthalpy (kcal/mol) |
| --- | --- | --- |
| CS(=O)c1nc(C(N)=O)cs1 + water (O) = CSc1nc(C(N)=O)cs1 + hydrogen peroxide (OO) | reverse of the oxidation of the sulfur atom with hydrogen peroxide | 47.2 |
| CSc1nc(C(N)=O)c([N+](=O)[O-])s1 + water (O) = CSc1nc(C(N)=O)cs1 + nitric acid (O[N+](=O)[O-]) | reverse of the nitration of the aromatic ring with nitric acid | 15.6 |
| CSc1nc(C(=O)O)cs1 + ammonia (N) = CSc1nc(C(N)=O)cs1 + water (O) | reverse of the hydrolysis of the C(=O)-N bond | -4.3 |
| NC(=O)c1csc(SCCl)n1 + hydrogen chloride (Cl) = CSc1nc(C(N)=O)cs1 + chlorine (ClCl) | reverse of the chlorination of a saturated carbon | 25.1 |
| CSc1nc(C(N)=O)c(Cl)s1 + hydrogen chloride (Cl) = CSc1nc(C(N)=O)cs1 + chlorine (ClCl) | reverse of the chlorination of the aromatic ring | 21.8 |
| CSc1nc(C)cs1 + formamide (NC=O) = CSc1nc(C(N)=O)cs1 + methane (C) | reverse of the exchange of groups with methane | -9.8 |
| Cc1csc(SCCl)n1 + hydrogen chloride (Cl) = CSc1nc(C)cs1 + chlorine (ClCl) | reverse of the chlorination of a saturated carbon | 25.5 |
| CSc1nc(C)c(Cl)s1 + hydrogen chloride (Cl) = CSc1nc(C)cs1 + chlorine (ClCl) | reverse of the chlorination of the aromatic ring | 25.1 |
| Cc1csc(S(C)=O)n1 + water (O) = CSc1nc(C)cs1 + hydrogen peroxide (OO) | reverse of the oxidation of the sulfur atom with hydrogen peroxide | 47.8 |
| CSc1nc(C)c([N+](=O)[O-])s1 + water (O) = CSc1nc(C)cs1 + nitric acid (O[N+](=O)[O-]) | reverse of the nitration of the aromatic ring with nitric acid | 25.5 |
| CSc1nc(CCl)cs1 + hydrogen chloride (Cl) = CSc1nc(C)cs1 + chlorine (ClCl) | reverse of the chlorination of a saturated carbon | 26.3 |
| CSc1nc(C2CC2)c(Cl)s1 + hydrogen chloride (Cl) = CSc1nc(C2CC2)cs1 + chlorine (ClCl) | reverse of the chlorination of the aromatic ring | 25.1 |
| CSc1nc(C2CC2)c([N+](=O)[O-])s1 + water (O) = CSc1nc(C2CC2)cs1 + nitric acid (O[N+](=O)[O-]) | reverse of the nitration of the aromatic ring with nitric acid | 25.9 |
| CS(=O)c1nc(C2CC2)cs1 + water (O) = CSc1nc(C2CC2)cs1 + hydrogen peroxide (OO) | reverse of the oxidation of the sulfur atom with hydrogen peroxide | 47.8 |
| CSc1nc(C2(Cl)CC2)cs1 + hydrogen chloride (Cl) = CSc1nc(C2CC2)cs1 + chlorine (ClCl) | reverse of the chlorination of a saturated carbon | 28.7 |
| ClCSc1nc(C2CC2)cs1 + hydrogen chloride (Cl) = CSc1nc(C2CC2)cs1 + chlorine (ClCl) | reverse of the chlorination of a saturated carbon | 25.7 |
| CSc1nc(C(C)C)cs1 = CSc1nc(C2CC2)cs1 + hydrogen ([H][H]) | reverse of the opening of the three-membered ring with hydrogen | 36.6 |
| CCCc1csc(SC)n1 = CSc1nc(C2CC2)cs1 + hydrogen ([H][H]) | reverse of the opening of the three-membered ring with hydrogen | 35.3 |
| COC(O)c1csc(SC)n1 = CSc1nc(C=O)cs1 + methanol (CO) | reverse of the addition of methanol to the carbonyl group | 9.4 |
| CSc1nc(C=NO)cs1 + water (O) = CSc1nc(C=O)cs1 + hydroxylamine (NO) | reverse of the oxime formation | 13.4 |
| CN=Cc1csc(SC)n1 + water (O) = CSc1nc(C=O)cs1 + methylamine (CN) | reverse of the imine formation with methylamine | 5.8 |
| CSc1nc(C=O)c(Cl)s1 + hydrogen chloride (Cl) = CSc1nc(C=O)cs1 + chlorine (ClCl) | reverse of the chlorination of the aromatic ring | 22.5 |
| formaldehyde (C=O) + CSc1nc(C)cs1 = CSc1nc(C=O)cs1 + methane (C) | reverse of the exchange of groups with methane | -10.2 |
| CSc1nc(CO)cs1 = CSc1nc(C=O)cs1 + hydrogen ([H][H]) | reverse of the hydrogenation of the C=O bond | 16.1 |
| CSc1nc(C(=O)O)cs1 + water (O) = CSc1nc(C=O)cs1 + hydrogen peroxide (OO) | reverse of the oxidation of the C(=O)-H group with hydrogen peroxide | 86.7 |
| CSc1nc(C=O)c([N+](=O)[O-])s1 + water (O) = CSc1nc(C=O)cs1 + nitric acid (O[N+](=O)[O-]) | reverse of the nitration of the aromatic ring with nitric acid | 18.8 |
| CSc1nc(C(Cl)c2ccccc2)cs1 + hydrogen chloride (Cl) = CSc1nc(Cc2ccccc2)cs1 + chlorine (ClCl) | reverse of the chlorination of a saturated carbon | 28.3 |
| CSc1nc(C)cs1 + toluene (Cc1ccccc1) = CSc1nc(Cc2ccccc2)cs1 + methane (C) | reverse of the exchange of groups with methane | -2.3 |
| ClCSc1nc(Cc2ccccc2)cs1 + hydrogen chloride (Cl) = CSc1nc(Cc2ccccc2)cs1 + chlorine (ClCl) | reverse of the chlorination of a saturated carbon | 25.8 |
| CSc1nc(Cc2cccc([N+](=O)[O-])c2)cs1 + water (O) = CSc1nc(Cc2ccccc2)cs1 + nitric acid (O[N+](=O)[O-]) | reverse of the nitration of the aromatic ring with nitric acid | 31.5 |
| CS(=O)c1nc(Cc2ccccc2)cs1 + water (O) = CSc1nc(Cc2ccccc2)cs1 + hydrogen peroxide (OO) | reverse of the oxidation of the sulfur atom with hydrogen peroxide | 47.9 |
| CSc1nc(Cc2ccccc2[N+](=O)[O-])cs1 + water (O) = CSc1nc(Cc2ccccc2)cs1 + nitric acid (O[N+](=O)[O-]) | reverse of the nitration of the aromatic ring with nitric acid | 29.7 |
| CSc1nc(Cc2ccccc2)c(Cl)s1 + hydrogen chloride (Cl) = CSc1nc(Cc2ccccc2)cs1 + chlorine (ClCl) | reverse of the chlorination of the aromatic ring | 25.3 |
| CSc1nc(Cc2ccc(Cl)cc2)cs1 + hydrogen chloride (Cl) = CSc1nc(Cc2ccccc2)cs1 + chlorine (ClCl) | reverse of the chlorination of the aromatic ring | 29.6 |
| CSc1nc(Cl)c(Cl)s1 + hydrogen chloride (Cl) = CSc1nc(Cl)cs1 + chlorine (ClCl) | reverse of the chlorination of the aromatic ring | 23.7 |
| CSc1nc(Cl)c([N+](=O)[O-])s1 + water (O) = CSc1nc(Cl)cs1 + nitric acid (O[N+](=O)[O-]) | reverse of the nitration of the aromatic ring with nitric acid | 21.5 |
| CS(=O)c1nc(Cl)cs1 + water (O) = CSc1nc(Cl)cs1 + hydrogen peroxide (OO) | reverse of the oxidation of the sulfur atom with hydrogen peroxide | 47.3 |
| ClCSc1nc(Cl)cs1 + hydrogen chloride (Cl) = CSc1nc(Cl)cs1 + chlorine (ClCl) | reverse of the chlorination of a saturated carbon | 24.9 |
| CN(C)c1csc(SCCl)n1 + hydrogen chloride (Cl) = CSc1nc(N(C)C)cs1 + chlorine (ClCl) | reverse of the chlorination of a saturated carbon | 25.6 |
| CSc1nc(N(C)C)c(Cl)s1 + hydrogen chloride (Cl) = CSc1nc(N(C)C)cs1 + chlorine (ClCl) | reverse of the chlorination of the aromatic ring | 21.8 |
| CSc1nc(N(C)CCl)cs1 + hydrogen chloride (Cl) = CSc1nc(N(C)C)cs1 + chlorine (ClCl) | reverse of the chlorination of a saturated carbon | 33.6 |
| CN(C)c1csc(S(C)=O)n1 + water (O) = CSc1nc(N(C)C)cs1 + hydrogen peroxide (OO) | reverse of the oxidation of the sulfur atom with hydrogen peroxide | 48.1 |
| CSc1nc(N(C)C)c([N+](=O)[O-])s1 + water (O) = CSc1nc(N(C)C)cs1 + nitric acid (O[N+](=O)[O-]) | reverse of the nitration of the aromatic ring with nitric acid | 25.1 |
| Nc1csc(SCCl)n1 + hydrogen chloride (Cl) = CSc1nc(N)cs1 + chlorine (ClCl) | reverse of the chlorination of a saturated carbon | 25.6 |
| CSc1nc(N)c(Cl)s1 + hydrogen chloride (Cl) = CSc1nc(N)cs1 + chlorine (ClCl) | reverse of the chlorination of the aromatic ring | 25.6 |
| CSc1nc(N)c([N+](=O)[O-])s1 + water (O) = CSc1nc(N)cs1 + nitric acid (O[N+](=O)[O-]) | reverse of the nitration of the aromatic ring with nitric acid | 33.0 |
| CS(=O)c1nc(N)cs1 + water (O) = CSc1nc(N)cs1 + hydrogen peroxide (OO) | reverse of the oxidation of the sulfur atom with hydrogen peroxide | 48.1 |